## Geometry and vibrations (calculated, gas phase, Å, at the energy minimum)

### CC(F)(F)[C@@]1(C(N)=O)NCCCO1, C7H12F2N2O2

Vibrational wavenumbers, cm⁻¹: 58, 91, 131, 170, 175, 208, 216, 296, 318, 322, 333, 345, 383, 420, 429, 465, 521, 525, 559, 594, 626, 645, 715, 746, 819, 871, 906, 917, 952, 968, 972, 1046, 1081, 1097, 1112, 1140, 1176, 1196, 1206, 1239, 1255, 1286, 1297, 1343, 1373, 1380, 1397, 1409, 1431, 1480, 1485, 1498, 1503, 1509, 1523, 1599, 1775, 3030, 3042, 3045, 3074, 3094, 3108, 3125, 3165, 3181, 3528, 3587, 3731
Zero-point energy: 127.6 kcal/mol
Entropy at 298.15 K (vibrations below 60 cm^-1 counted as 60): 450.1 J/(mol K)
Rotational constants (GHz): 1.090, 0.773, 0.680

25
CC(F)(F)[C@@]1(C(N)=O)NCCCO1
N -0.11 -1.33 -0.34
H 2.36 1.93 -0.22
H 0.76 -1.85 -0.30
F 2.37 -0.55 -1.00
H 1.16 2.47 -1.41
O -1.18 2.05 -0.35
C -0.47 -1.25 2.11
H 0.27 0.62 2.92
C -0.21 0.24 2.02
H -1.08 -2.82 0.73
N -1.84 0.28 -1.60
H 0.46 -1.77 2.36
C 1.38 0.35 -1.26
C -1.01 0.92 -0.74
O 0.69 0.53 0.95
H -2.56 0.82 -2.05
H -1.14 0.79 1.87
C 1.95 1.74 -1.21
H -1.56 -0.62 -1.95
C -0.98 -1.74 0.76
H 2.73 1.82 -1.96
H -1.20 -1.46 2.90
C 0.22 0.07 -0.29
H -1.97 -1.31 0.58
F 0.96 0.08 -2.53

### CSc1cc(NC(=O)c2nnn[nH]2)ccc1O[C@@H](C)N, C11H14N6O2S

Vibrational wavenumbers, cm⁻¹: 26, 28, 43, 57, 65, 71, 84, 103, 149, 167, 185, 192, 232, 248, 258, 270, 278, 315, 328, 364, 378, 435, 443, 464, 496, 499, 538, 591, 614, 630, 643, 683, 699, 730, 741, 752, 791, 795, 840, 855, 865, 878, 901, 921, 938, 975, 976, 991, 1007, 1023, 1071, 1078, 1078, 1095, 1097, 1152, 1206, 1215, 1252, 1258, 1269, 1294, 1305, 1339, 1359, 1361, 1381, 1406, 1429, 1450, 1478, 1479, 1493, 1495, 1502, 1520, 1561, 1604, 1636, 1649, 1671, 1752, 3044, 3047, 3062, 3130, 3134, 3143, 3149, 3190, 3202, 3254, 3513, 3572, 3602, 3652
Zero-point energy: 164.7 kcal/mol
Entropy at 298.15 K (vibrations below 60 cm^-1 counted as 60): 603.2 J/(mol K)
Rotational constants (GHz): 0.724, 0.126, 0.110

34
CSc1cc(NC(=O)c2nnn[nH]2)ccc1O[C@@H](C)N
H 2.13 -1.78 -2.65
H 1.95 -3.49 3.93
C -2.44 2.95 -2.95
C -1.52 0.28 0.50
N -1.61 2.99 -3.97
C -0.83 0.47 -0.69
S 2.25 -2.17 -0.27
H 0.41 -0.22 3.80
C -2.35 2.15 -1.71
C 1.68 -1.74 2.97
C 1.05 -1.03 4.14
C 0.34 -0.25 -0.96
H 3.12 -0.53 -1.83
H 2.29 -1.06 2.37
H -1.54 -0.80 2.36
C 0.15 -1.33 1.18
N 2.49 -2.82 3.40
C 0.84 -1.16 -0.03
H -4.25 4.00 -2.62
H -2.43 0.82 0.69
N -3.25 4.37 -4.38
C 2.86 -1.59 -1.86
C -1.02 -0.63 1.43
H 0.85 -0.10 -1.90
H 3.75 -2.17 -2.06
N -3.45 3.79 -3.19
O -3.21 2.24 -0.85
O 0.62 -2.25 2.09
H 2.90 -3.30 2.61
H -0.67 1.44 -2.52
N -2.15 3.88 -4.84
H 0.45 -1.73 4.72
H 1.83 -0.62 4.78
N -1.25 1.37 -1.69

### C#C[C@@H]1CC[C@@H](O)C1=O, C7H8O2

Vibrational wavenumbers, cm⁻¹: 46, 124, 163, 233, 262, 355, 376, 407, 451, 518, 538, 570, 655, 658, 736, 766, 886, 914, 956, 995, 1049, 1086, 1128, 1165, 1194, 1200, 1265, 1289, 1300, 1318, 1351, 1388, 1418, 1502, 1512, 1813, 2181, 2958, 3034, 3058, 3070, 3131, 3137, 3464, 3758
Zero-point energy: 84.9 kcal/mol
Entropy at 298.15 K (vibrations below 60 cm^-1 counted as 60): 379.2 J/(mol K)
Rotational constants (GHz): 3.007, 1.263, 0.961

17
C#C[C@@H]1CC[C@@H](O)C1=O
H 1.52 0.84 0.69
H -0.50 -0.41 2.16
C 1.71 0.37 -1.33
H 2.85 0.41 -3.29
C 2.31 0.38 -2.38
H 0.42 -1.74 -0.45
O -2.53 0.73 0.94
H -2.54 1.63 0.59
C -1.47 0.07 0.32
C 0.96 0.32 -0.09
C -0.70 -0.89 1.20
H 1.40 -1.54 0.99
H -1.23 -1.82 1.39
O -0.59 2.19 -0.42
C 0.60 -1.10 0.41
C -0.39 1.03 -0.15
H -1.81 -0.47 -0.58

### C=C(/C=C/c1ccc(OC)cc1)C(C)C, C14H18O

Vibrational wavenumbers, cm⁻¹: 22, 42, 71, 82, 105, 151, 165, 198, 224, 230, 254, 277, 286, 332, 350, 374, 383, 424, 447, 499, 520, 531, 606, 629, 649, 709, 738, 766, 783, 819, 839, 869, 877, 907, 931, 937, 948, 975, 978, 992, 996, 1028, 1083, 1118, 1130, 1143, 1183, 1192, 1196, 1214, 1241, 1276, 1291, 1304, 1332, 1341, 1343, 1360, 1396, 1413, 1418, 1448, 1458, 1480, 1495, 1500, 1506, 1512, 1518, 1523, 1553, 1621, 1650, 1661, 1682, 3020, 3026, 3033, 3036, 3088, 3104, 3110, 3119, 3125, 3147, 3152, 3159, 3159, 3172, 3189, 3206, 3220, 3244
Zero-point energy: 178.5 kcal/mol
Entropy at 298.15 K (vibrations below 60 cm^-1 counted as 60): 516.2 J/(mol K)
Rotational constants (GHz): 1.967, 0.205, 0.190

33
C=C(/C=C/c1ccc(OC)cc1)C(C)C
C -0.24 -0.18 -0.22
C -0.71 -1.89 -1.99
C 1.30 1.29 3.48
H -0.73 0.59 -0.81
H 1.88 -0.72 3.90
H 2.24 3.67 4.29
H 0.39 0.45 -2.88
H -0.75 0.76 -4.20
C -1.35 -0.88 -2.92
H 0.32 -0.64 -4.26
C 1.71 3.04 5.01
H 1.01 -1.62 1.79
H -3.01 -2.14 -3.52
H 0.67 3.36 5.06
H 0.59 3.20 2.78
C -0.17 -1.43 -0.71
O 1.82 1.67 4.68
H -0.11 -3.88 -1.63
C 0.29 0.28 1.06
C -2.26 -1.50 -3.97
H 2.17 3.15 5.99
C 0.69 2.15 2.58
C -0.60 -3.19 -2.30
H -1.97 -0.22 -2.30
C 0.91 -0.56 1.99
H -1.00 -3.60 -3.22
C -0.28 -0.02 -3.60
C 0.19 1.63 1.38
H -2.76 -0.72 -4.53
H -1.68 -2.10 -4.68
H -0.28 2.31 0.68
H 0.33 -2.20 -0.13
C 1.41 -0.07 3.18

### C=C(/C=C\c1ccc(OC)cc1)C(C)C, C14H18O

Vibrational wavenumbers, cm⁻¹: 24, 37, 51, 78, 99, 133, 171, 218, 239, 254, 263, 287, 300, 321, 340, 379, 409, 423, 458, 483, 519, 535, 611, 636, 677, 718, 730, 739, 792, 822, 824, 840, 864, 921, 927, 931, 951, 975, 977, 980, 991, 1030, 1083, 1120, 1128, 1138, 1180, 1183, 1194, 1203, 1213, 1246, 1256, 1288, 1335, 1336, 1338, 1382, 1402, 1416, 1438, 1448, 1458, 1479, 1495, 1500, 1506, 1510, 1518, 1521, 1553, 1620, 1658, 1679, 1684, 3000, 3021, 3028, 3034, 3089, 3102, 3108, 3116, 3118, 3123, 3149, 3154, 3158, 3173, 3195, 3211, 3220, 3243
Zero-point energy: 178.3 kcal/mol
Entropy at 298.15 K (vibrations below 60 cm^-1 counted as 60): 515.8 J/(mol K)
Rotational constants (GHz): 1.390, 0.266, 0.248

33
C=C(/C=C\c1ccc(OC)cc1)C(C)C
C 0.24 2.04 -1.07
H -1.13 -0.11 0.41
C 0.65 -1.46 -2.11
H -2.18 2.58 0.04
H -2.47 3.58 1.48
H 0.37 -6.37 -0.28
H 1.61 -5.24 -0.90
C 0.05 -0.47 -1.35
H -0.27 4.12 0.50
C 0.63 -2.80 -1.73
H 0.18 2.99 -1.60
H -1.99 1.89 1.65
H 0.02 1.07 -2.88
C -1.84 2.79 1.06
C -0.37 3.20 1.09
H 1.17 -1.19 -3.03
H 1.12 -3.54 -2.34
C 0.07 3.50 2.51
H -1.20 -2.48 1.10
H -0.05 2.62 3.15
C -0.63 -0.86 -0.19
H 1.11 3.81 2.55
C -0.67 -2.18 0.20
H 0.11 -5.53 -1.83
C 0.53 -5.44 -0.82
C -0.03 -3.16 -0.56
H 2.00 0.71 0.44
C 0.10 0.93 -1.81
H -0.54 4.30 2.93
O -0.12 -4.43 -0.08
H 1.63 1.54 2.05
C 0.48 2.16 0.39
C 1.42 1.43 1.00